Conformers, computed (gas phase, atoms numbered as in the SMILES, hydrogens last, from a machine-learned potential, ±0.1 kcal/mol)

CS(=O)(=O)[C@H]1[C@H](Sc2nnsn2)c2[nH]cnc2CN1C(N)=O:

conformer: shape, relative energy (kcal/mol)
1: C1-S2-C5-C6 125°; C5-C6-S7-C8 74°; C6-S7-C8-N9 177°; C18-N19-C20-N21 -14°; N19-C20-N21-H32 28°, 0.00
2: C1-S2-C5-C6 165°; C5-C6-S7-C8 163°; C6-S7-C8-N9 -175°; C18-N19-C20-N21 -3°; N19-C20-N21-H32 -18°, 0.45
3: C1-S2-C5-C6 -90°; C5-C6-S7-C8 74°; C6-S7-C8-N9 177°; C18-N19-C20-N21 173°; N19-C20-N21-H32 -43°; hydrogen bond N21-H···O3 2.09 Å, 1.58
4: C1-S2-C5-C6 157°; C5-C6-S7-C8 -88°; C6-S7-C8-N9 83°; C18-N19-C20-N21 -4°; N19-C20-N21-H32 21°, 2.61
5: C1-S2-C5-C6 136°; C5-C6-S7-C8 -56°; C6-S7-C8-N9 -68°; C18-N19-C20-N21 -13°; N19-C20-N21-H32 170°, 2.67

C(=N/c1cnc2ccncc2n1)/[C@H]1CCCCS1:

1: C1-N2-C3-C4 120°; N2-C1-C13-C14 134°; C1 on C13 equatorial, 0.00
2: C1-N2-C3-C4 117°; N2-C1-C13-C14 141°; C1 on C13 equatorial, 0.05
3: C1-N2-C3-C4 133°; N2-C1-C13-C14 106°; C1 on C13 axial, 0.23
4: C1-N2-C3-C4 -126°; N2-C1-C13-C14 114°; C1 on C13 equatorial, 0.92

C(=N\c1cnc2ccncc2n1)/[C@H]1CCCCS1:

1: C1-N2-C3-C4 -149°; N2-C1-C13-C14 115°; C1 on C13 equatorial, 0.00
2: C1-N2-C3-C4 -147°; N2-C1-C13-C14 -2°; C1 on C13 equatorial, 0.17
3: C1-N2-C3-C4 150°; N2-C1-C13-C14 -17°, 3.27
4: C1-N2-C3-C4 -147°; N2-C1-C13-C14 126°, 3.86
5: C1-N2-C3-C4 147°; N2-C1-C13-C14 127°, 4.20